Computed isomers of C14H19N5O2 (gas phase, 298.15 K, machine-learned potential, ±4 kJ/mol)

| isomer | enthalpy above the lowest of these (kJ/mol) |
| --- | --- |
| COC(=O)CN[C@H]1CNc2nc(/N=C/[C@H]3CN3)c(C)cc21 | 138.0 |
| CCOCC(C)(C)c1nonc1/N=N/c1cccc(N)c1 | 366.8 |
| CCc1cc(N)c(/C=N/c2nnno2)cc1[C@H](CC)CO | 199.6 |
| CC(=O)c1cncc(NC(=O)[C@H]2C[C@H]3NCC[C@H]3CN2)n1 | 0.0 |
| CC(=O)Nc1nnc(C)nc1C(=O)[C@]12CCC[C@H]1CCN2 | 53.8 |